Calculated forces (±0.00018 hartree/bohr), one bond to hydrogen stretched or pressed. Atoms in the order of the SMILES, hydrogens last

molecule               bond    relaxed length (bohr)  length (bohr)  force on H, away from its neighbour (hartree/bohr)  energy above the relaxed shape (hartree)
C=C(Br)/C=C/Oc1ccccc1  C5–H16  2.042                  1.878          0.0772                                              0.0059
N#CCCOCOCCC(=O)O       C8–H20  2.061                  2.266          -0.0510                                             0.0058